Computed tautomers (isolated molecules, 298.15 K, machine-learned potential, ±0.03 eV):

tautomer A,tautomer B,ΔH (A to B) (eV),ΔG (A to B) (eV)
C=C(O)C=CC=Nc1ccc(C)cc1,CC(=O)C=CC=Nc1ccc(C)cc1,-0.405,-0.429